**Bond lengths and angles, calculated (gas phase, atoms numbered as in the SMILES, hydrogens last)**

**O=C(NCCc1ccccc1)OCBr**

bond: length (Å)
- O1=C2: 1.206
- C2-N3: 1.347
- N3-C4: 1.449
- C4-C5: 1.531
- C5-C6: 1.503
- C6:C7: 1.395
- C7:C8: 1.392
- C8:C9: 1.390
- C9:C10: 1.391
- C10:C11: 1.390
- C2-O12: 1.374
- O12-C13: 1.392
- C13-Br14: 1.950
- C11:C6: 1.396

angle: value (degrees)
- O1-C2-N3: 126.6
- O1-C2-O12: 123.9
- N3-C2-O12: 109.5
- C2-N3-C4: 120.2
- N3-C4-C5: 112.8
- C4-C5-C6: 111.7
- C5-C6-C7: 120.8
- C5-C6-C11: 120.6
- C7-C6-C11: 118.5
- C6-C7-C8: 120.8
- C7-C8-C9: 120.1
- C8-C9-C10: 119.6
- C9-C10-C11: 120.1
- C10-C11-C6: 120.9

**O=C(NCCc1ccccc1)OCC(F)(F)F**

bond: length (Å)
- O1=C2: 1.207
- C2-N3: 1.349
- N3-C4: 1.451
- C4-C5: 1.532
- C5-C6: 1.503
- C6:C7: 1.396
- C7:C8: 1.390
- C8:C9: 1.391
- C9:C10: 1.390
- C10:C11: 1.392
- C2-O12: 1.369
- O12-C13: 1.411
- C13-C14: 1.511
- C14-F15: 1.335
- C14-F16: 1.336
- C14-F17: 1.335
- C11:C6: 1.395

angle: value (degrees)
- O1-C2-N3: 126.3
- O1-C2-O12: 124.2
- N3-C2-O12: 109.5
- C2-N3-C4: 119.6
- N3-C4-C5: 112.8
- C4-C5-C6: 111.7
- C5-C6-C7: 120.6
- C5-C6-C11: 120.7
- C7-C6-C11: 118.6
- C6-C7-C8: 120.8
- C7-C8-C9: 120.0
- C8-C9-C10: 119.6
- C9-C10-C11: 120.1
- C10-C11-C6: 120.7

**O=C(NCCl)OCC(F)(F)F**

bond: length (Å)
- O1=C2: 1.202
- C2-N3: 1.367
- N3-C4: 1.417
- C4-Cl5: 1.808
- C2-O6: 1.356
- O6-C7: 1.415
- C7-C8: 1.511
- C8-F9: 1.335
- C8-F10: 1.332
- C8-F11: 1.335

angle: value (degrees)
- O1-C2-N3: 124.5
- O1-C2-O6: 125.1
- N3-C2-O6: 110.4
- C2-N3-C4: 124.0
- N3-C4-Cl5: 113.3
- C2-O6-C7: 115.4
- O6-C7-C8: 109.2
- C7-C8-F9: 111.8
- C7-C8-F10: 111.7
- C7-C8-F11: 109.6
- F9-C8-F10: 107.5
- F9-C8-F11: 107.8
- F10-C8-F11: 108.3

**O=C(NCCl)OCO**

bond: length (Å)
- O1=C2: 1.211
- C2-N3: 1.366
- N3-C4: 1.414
- C4-Cl5: 1.807
- C2-O6: 1.341
- O6-C7: 1.441
- C7-O8: 1.377

angle: value (degrees)
- O1-C2-N3: 124.7
- O1-C2-O6: 124.7
- N3-C2-O6: 110.6
- C2-N3-C4: 119.8
- N3-C4-Cl5: 112.9
- C2-O6-C7: 113.0
- O6-C7-O8: 112.3